**Conformers, computed (gas phase, atoms numbered as in the SMILES, hydrogens last, from a machine-learned potential, ±0.004 eV)**

N#C[C@@](O)(F)Cc1ccccc1

conformer  shape                                                   relative energy (eV)
1          C2-C3-O4-H13 -166°; C2-C3-C6-C7 174°; C3-C6-C7-C8 -95°  0.000
2          C2-C3-O4-H13 48°; C2-C3-C6-C7 58°; C3-C6-C7-C8 84°      0.010
3          C2-C3-O4-H13 52°; C2-C3-C6-C7 -57°; C3-C6-C7-C8 95°     0.012

N#C[C@@](O)(F)Cc1ccco1

conformer  shape                                                    relative energy (eV)
1          C2-C3-O4-H12 -161°; C2-C3-C6-C7 -178°; C3-C6-C7-C8 114°  0.000
2          C2-C3-O4-H12 51°; C2-C3-C6-C7 -55°; C3-C6-C7-C8 -85°     0.041
3          C2-C3-O4-H12 47°; C2-C3-C6-C7 55°; C3-C6-C7-C8 80°       0.042
4          C2-C3-O4-H12 -134°; C2-C3-C6-C7 73°; C3-C6-C7-C8 -100°   0.052
5          C2-C3-O4-H12 -93°; C2-C3-C6-C7 72°; C3-C6-C7-C8 92°      0.117

N#CC(O)(O)CN

conformer  shape                                                                                                    relative energy (eV)
1          C2-C3-O4-H8 156°; C2-C3-O5-H9 73°; C2-C3-C6-N7 -168°; C3-C6-N7-H12 -81°; hydrogen bond O4-H···N7 2.07 Å  0.000
2          C2-C3-O4-H8 175°; C2-C3-O5-H9 58°; C2-C3-C6-N7 60°; C3-C6-N7-H12 53°                                     0.146
3          C2-C3-O4-H8 -41°; C2-C3-O5-H9 54°; C2-C3-C6-N7 -59°; C3-C6-N7-H12 66°                                    0.193
4          C2-C3-O4-H8 179°; C2-C3-O5-H9 54°; C2-C3-C6-N7 60°; C3-C6-N7-H12 -172°                                   0.209